**Electron affinities of radicals (computed, gas phase, 298.15 K, ±0.6 kcal/mol)**

radical: anion; electron affinity (kcal/mol)
COC(=O)[C](NC(=O)c1ccccc1)C(C)=O: COC(=O)[C-](NC(=O)c1ccccc1)C(C)=O; 59.7
COC(=O)C([N]C(=O)c1ccccc1)C(C)=O: COC(=O)C([N-]C(=O)c1ccccc1)C(C)=O; 82.2
[CH2]C(=O)C(NC(=O)c1ccccc1)C(=O)OC: [CH2-]C(=O)C(NC(=O)c1ccccc1)C(=O)OC; 62.4
[CH2]C(=O)Oc1ccc(OC(C)=O)o1: [CH2-]C(=O)Oc1ccc(OC(C)=O)o1; 58.1
N[CH]C(=O)NCC(F)F: N[CH-]C(=O)NCC(F)F; 31.0
NCC(=O)[N]CC(F)F: NCC(=O)[N-]CC(F)F; 76.5